**Enthalpies of isomers (calculated, gas phase, 298.15 K)**

C11H22O2 (±0.02 eV):

| isomer | enthalpy above the lowest of these (eV) |
| --- | --- |
| CCC[C@H](C)OC(=O)CC(C)(C)C | 0.000 |
| COC(=O)CCCCCC(C)(C)C | 0.302 |

C6H9NO3 (±0.02 eV):

| isomer | enthalpy above the lowest of these (eV) |
| --- | --- |
| C=C[C@H](OC(C)=O)C(N)=O | 0.000 |
| C=CCOC(=O)CC(N)=O | 0.040 |
| C=C[C@H](OC(C)=N)C(=O)O | 0.543 |
| C=C[C@H](CC(=O)O)OC=N | 0.682 |
| C=C[C@H](OC=N)C(=O)OC | 1.245 |
| C=CC/C(=N\O)C(=O)OC | 2.367 |

C13H12ClNO (±0.011 eV):

| isomer | enthalpy above the lowest of these (eV) |
| --- | --- |
| C=C[C@H](C#N)OC/C=C/c1ccc(Cl)cc1 | 0.000 |
| C=C[C@H](C#N)OC/C=C\c1ccc(Cl)cc1 | 0.087 |

C11H16FN3O4S2 (±0.013 eV):

| isomer | enthalpy above the lowest of these (eV) |
| --- | --- |
| CO[C@]1(C)C[C@@H](S)[C@](C)(O[C@H](c2nc(F)ns2)[N+](=O)[O-])C1 | 0.000 |
| CO[C@]1(C)C[C@H](S)[C@](C)(O[C@H](c2nc(F)ns2)[N+](=O)[O-])C1 | 0.056 |
| CO[C@]1(C)C[C@H](S)[C@@](C)(O[C@@H](c2nc(F)ns2)[N+](=O)[O-])C1 | 0.082 |
| CO[C@]1(C)C[C@H](S)[C@@](C)(O[C@H](c2nc(F)ns2)[N+](=O)[O-])C1 | 0.092 |

C13H20N6OS (±0.04 eV):

| isomer | enthalpy above the lowest of these (eV) |
| --- | --- |
| C[C@]12N[C@H](NC(=O)c3ncccn3)SC[C@H]1NCC[C@@H]2N | 0.000 |
| CSc1nn[nH]c1C(=O)N(CCc1cc[nH]n1)C(C)(C)C | 1.227 |
| CNCC(=O)c1cnc(SC/N=N/[C@H]2CCCCN2)cn1 | 2.304 |

C3FN3O (±0.016 eV):

| isomer | enthalpy above the lowest of these (eV) |
| --- | --- |
| N#Cc1nc(F)no1 | 0.000 |
| FC#Cc1nnno1 | 2.755 |